A distorted molecule: calculated positions (Å) and forces (eV/Å, ±0.009); atoms in the order of the SMILES, hydrogens last

O=C(O)CCOS(=O)(=O)c1ccccc1

Energy above the relaxed shape: 1.00 eV

| atom | x (Å) | y (Å) | z (Å) | Fx (eV/Å) | Fy (eV/Å) | Fz (eV/Å) |
| --- | --- | --- | --- | --- | --- | --- |
| O1 | -0.15 | -1.03 | 2.17 | -0.04 | 0.00 | -0.03 |
| C2 | 1.00 | -1.02 | 2.55 | -0.03 | 0.03 | 0.03 |
| O3 | 1.34 | -1.04 | 3.85 | 0.03 | 0.00 | -0.04 |
| C4 | 2.21 | -1.02 | 1.66 | 0.27 | 0.05 | -0.12 |
| C5 | 1.88 | -0.53 | 0.28 | 2.93 | -0.10 | -2.23 |
| O6 | 1.57 | 0.87 | 0.41 | 0.25 | -0.42 | -0.04 |
| S7 | 1.07 | 1.62 | -0.90 | 0.04 | -0.01 | -0.25 |
| O8 | 1.91 | 1.24 | -1.98 | -0.06 | 0.08 | 0.05 |
| O9 | 0.94 | 2.97 | -0.50 | -0.01 | 0.02 | 0.05 |
| C10 | -0.52 | 0.92 | -1.15 | -0.03 | -0.02 | 0.00 |
| C11 | -1.51 | 1.15 | -0.20 | -0.02 | 0.00 | -0.01 |
| C12 | -2.77 | 0.59 | -0.40 | 0.03 | 0.00 | 0.00 |
| C13 | -3.02 | -0.18 | -1.54 | 0.02 | 0.01 | -0.01 |
| C14 | -2.02 | -0.40 | -2.48 | 0.01 | 0.01 | 0.02 |
| C15 | -0.75 | 0.15 | -2.29 | 0.04 | 0.01 | -0.03 |
| H16 | 0.51 | -1.06 | 4.35 | -0.01 | -0.01 | 0.00 |
| H17 | 2.58 | -2.04 | 1.61 | 0.00 | -0.01 | -0.01 |
| H18 | 2.99 | -0.41 | 2.11 | -0.03 | -0.02 | 0.00 |
| H19 | 2.98 | -0.67 | -0.60 | -3.53 | 0.40 | 2.81 |
| H20 | 1.01 | -1.05 | -0.12 | 0.20 | 0.00 | -0.22 |
| H21 | -1.30 | 1.74 | 0.67 | 0.00 | 0.00 | 0.00 |
| H22 | -3.55 | 0.75 | 0.33 | -0.01 | 0.00 | 0.01 |
| H23 | -4.00 | -0.61 | -1.69 | -0.03 | -0.01 | 0.00 |
| H24 | -2.21 | -0.99 | -3.36 | 0.00 | -0.01 | -0.01 |
| H25 | 0.04 | 0.00 | -3.00 | -0.03 | 0.00 | 0.02 |